## Conformers, calculated (isolated molecules, atoms numbered as in the SMILES, hydrogens last, machine-learned potential, ±0.1 kcal/mol)

### C=Cc1cc2cccc([N+](=O)[O-])c2[nH]1

conformer: shape, energy above the lowest (kcal/mol)
- 1: C1-C2-C3-C4 179°; C8-C9-N10-O11 -180°; hydrogen bond N14-H···O11 2.14 Å, 0.00
- 2: C1-C2-C3-C4 0°; C8-C9-N10-O11 180°; hydrogen bond N14-H···O11 2.15 Å, 1.41

### CC(=O)c1cscc1Cl

- 1: C1-C2-C4-C5 179°, 0.00
- 2: C1-C2-C4-C5 -1°, 1.01

### CCOc1ncnnc1CN(CN)CC(C)(C)C

- 1: C1-C2-O3-C4 -82°; C2-O3-C4-N5 -1°; N8-C9-C10-N11 -83°; C9-C10-N11-C12 58°; C10-N11-C12-N13 56°, 0.00
- 2: C1-C2-O3-C4 -176°; C2-O3-C4-N5 -2°; N8-C9-C10-N11 90°; C9-C10-N11-C12 80°; C10-N11-C12-N13 -80°, 0.53
- 3: C1-C2-O3-C4 -81°; C2-O3-C4-N5 -2°; N8-C9-C10-N11 107°; C9-C10-N11-C12 -76°; C10-N11-C12-N13 77°, 0.99
- 4: C1-C2-O3-C4 82°; C2-O3-C4-N5 0°; N8-C9-C10-N11 104°; C9-C10-N11-C12 169°; C10-N11-C12-N13 -170°, 1.14
- 5: C1-C2-O3-C4 81°; C2-O3-C4-N5 2°; N8-C9-C10-N11 0°; C9-C10-N11-C12 -65°; C10-N11-C12-N13 -158°, 2.21

### N/C=C\[C@@H](C=O)c1ccccc1

- 1: H13-N1-C2-C3 -165°; C2-C3-C4-C5 71°; C3-C4-C5-O6 -95°; C3-C4-C7-C8 130°; hydrogen bond N1-H···O6 2.10 Å, 0.00
- 2: H13-N1-C2-C3 -166°; C2-C3-C4-C5 72°; C3-C4-C5-O6 -97°; C3-C4-C7-C8 -152°; hydrogen bond N1-H···O6 2.14 Å, 0.78
- 3: H13-N1-C2-C3 159°; C2-C3-C4-C5 179°; C3-C4-C5-O6 4°; C3-C4-C7-C8 134°, 1.73
- 4: H13-N1-C2-C3 -25°; C2-C3-C4-C5 -73°; C3-C4-C5-O6 -122°; C3-C4-C7-C8 32°, 3.07

### COC(=O)/C=C/O

- 1: C1-O2-C3-O4 0°; O2-C3-C5-C6 180°; C5-C6-O7-H13 0°, 0.00
- 2: C1-O2-C3-O4 0°; O2-C3-C5-C6 0°; C5-C6-O7-H13 0°, 0.50
- 3: C1-O2-C3-O4 0°; O2-C3-C5-C6 180°; C5-C6-O7-H13 180°, 0.75
- 4: C1-O2-C3-O4 0°; O2-C3-C5-C6 0°; C5-C6-O7-H13 -180°, 1.63

### N#Cc1ccc(-c2ccc(C(F)F)s2)cc1

- 1: C5-C6-C7-C8 -28°; C9-C10-C11-F12 112°, 0.00
- 2: C5-C6-C7-C8 156°; C9-C10-C11-F12 -12°, 0.48